Calculated isomers of C4H3NO3S (gas phase, 298.15 K, machine-learned potential, ±1.7 kJ/mol)

| isomer | enthalpy above the lowest of these (kJ/mol) |
| --- | --- |
| O=C(O)c1coc(S)n1 | 0.0 |
| C[S@](=O)C(=O)C(=O)C#N | 232.4 |
| O=[N+]([O-])c1cscc1O | 279.1 |
| O=[N+]([O-])c1cc(O)cs1 | 304.7 |
| O=NOc1ccc(S)o1 | 332.5 |
| O=[N+]([O-])c1ccc(S)o1 | 353.0 |